Distorted molecules, calculated positions (Å), relaxed positions (Å), forces (meV/Å, ±9) and work on the way back, half of force times distance (meV). Atoms in the order of the SMILES, hydrogens last

## C=C[C@H]1CC[C@@H]1SC

{"atoms": ["C", "C", "C", "C", "C", "C", "S", "C", "H", "H", "H", "H", "H", "H", "H", "H", "H", "H", "H", "H"],
 "positions": [[0.838, 2.504, -0.728], [1.172, 1.289, -0.304], [0.404, -0.042, -0.667], [1.212, -1.182, -1.139], [0.266, -2.203, -0.418], [-0.317, -1.002, 0.321], [-1.987, -0.881, 0.727], [-1.989, 0.636, 1.71], [0.091, 2.492, -1.359], [1.384, 3.305, -0.389], [1.702, 1.049, 0.659], [-0.281, 0.155, -1.441], [2.251, -1.166, -0.525], [1.412, -1.268, -2.072], [-0.563, -2.532, -1.124], [0.541, -3.035, 0.23], [0.302, -0.817, 1.363], [-3.037, 0.855, 1.907], [-1.458, 0.587, 2.51], [-1.662, 1.426, 1.197]],
 "relaxed_positions": [[0.812, 2.426, -0.738], [1.055, 1.212, -0.242], [0.381, -0.034, -0.686], [1.249, -1.249, -1.099], [0.202, -2.175, -0.445], [-0.262, -0.963, 0.382], [-2.015, -0.866, 0.73], [-2.035, 0.659, 1.691], [0.078, 2.574, -1.519], [1.338, 3.298, -0.376], [1.801, 1.098, 0.541], [-0.36, 0.18, -1.459], [2.188, -1.259, -0.546], [1.456, -1.374, -2.159], [-0.565, -2.47, -1.159], [0.546, -3.05, 0.1], [0.297, -0.899, 1.319], [-3.067, 0.844, 1.981], [-1.428, 0.552, 2.588], [-1.673, 1.495, 1.098]],
 "forces": [[2837.0, -2601.0, 2369.0], [-1535.0, -3115.0, 2538.0], [-140.0, 2157.0, -281.0], [2700.0, -1360.0, 8002.0], [-2075.0, 266.0, -1263.0], [3656.0, 1904.0, 3543.0], [-1428.0, 40.0, 111.0], [-4559.0, -2041.0, -3324.0], [-3469.0, 896.0, -3521.0], [666.0, 2026.0, 526.0], [486.0, 836.0, -1294.0], [-1185.0, 654.0, -1070.0], [-2041.0, -164.0, -1437.0], [1202.0, -704.0, -6073.0], [1120.0, 29.0, 584.0], [472.0, 102.0, -438.0], [-1240.0, -759.0, -2108.0], [11.0, -241.0, 331.0], [3122.0, -839.0, 5290.0], [1398.0, 2910.0, -2486.0]],
 "work": [[53.0], [288.0], [13.0], [256.0], [87.0], [246.0], [20.0], [113.0], [341.0], [-19.0], [121.0], [65.0], [87.0], [328.0], [-10.0], [29.0], [81.0], [13.0], [268.0], [216.0]]}

Sum of the work: 2594 meV. Energy above the relaxed shape: 2539 meV

## O=C(O)C[C@H]1C(=O)NC(=O)[C@H]1c1ccc(Cl)cc1

{"atoms": ["O", "C", "O", "C", "C", "C", "O", "N", "C", "O", "C", "C", "C", "C", "C", "Cl", "C", "C", "H", "H", "H", "H", "H", "H", "H", "H", "H", "H"],
 "positions": [[1.399, 0.657, -2.554], [0.285, 0.482, -2.437], [-0.433, -0.295, -3.397], [-0.642, 1.077, -1.554], [0.013, 1.846, -0.334], [-0.973, 2.556, 0.472], [-1.953, 3.144, 0.109], [-0.464, 2.444, 1.866], [0.627, 1.625, 1.995], [1.19, 1.4, 2.98], [0.86, 0.976, 0.556], [0.547, -0.532, 0.613], [1.309, -1.489, 0.096], [0.879, -2.839, 0.083], [-0.239, -3.234, 0.688], [-0.725, -4.906, 0.666], [-1.024, -2.327, 1.25], [-0.766, -0.904, 1.315], [0.27, -0.642, -4.05], [-1.336, 0.304, -1.137], [-1.395, 1.761, -1.979], [0.678, 2.528, -0.818], [-0.866, 3.031, 2.583], [1.868, 1.006, 0.293], [2.142, -1.191, -0.477], [1.588, -3.575, -0.511], [-1.907, -2.584, 1.779], [-1.256, -0.229, 1.807]],
 "relaxed_positions": [[1.447, 0.674, -2.509], [0.257, 0.482, -2.501], [-0.369, -0.273, -3.418], [-0.706, 1.046, -1.495], [0.022, 1.774, -0.385], [-0.931, 2.559, 0.502], [-1.905, 3.178, 0.162], [-0.451, 2.466, 1.795], [0.625, 1.603, 1.95], [1.215, 1.418, 2.98], [0.868, 0.932, 0.601], [0.488, -0.529, 0.663], [1.288, -1.479, 0.033], [0.934, -2.824, 0.032], [-0.233, -3.216, 0.67], [-0.685, -4.886, 0.674], [-1.045, -2.289, 1.311], [-0.677, -0.95, 1.305], [0.31, -0.588, -4.028], [-1.325, 0.232, -1.117], [-1.377, 1.737, -2.009], [0.679, 2.519, -0.84], [-0.847, 2.983, 2.564], [1.927, 1.006, 0.365], [2.192, -1.164, -0.47], [1.556, -3.56, -0.454], [-1.946, -2.615, 1.809], [-1.312, -0.234, 1.813]],
 "forces": [[6865.0, 936.0, 18.0], [-5844.0, -2205.0, -3556.0], [2146.0, -293.0, -286.0], [-3240.0, 1298.0, 4186.0], [56.0, -2337.0, -2939.0], [413.0, 452.0, 2613.0], [186.0, -121.0, 445.0], [-1899.0, 1070.0, -2569.0], [-1544.0, -136.0, -4141.0], [2267.0, -801.0, 3501.0], [-842.0, -973.0, 2061.0], [-5173.0, 2385.0, 3181.0], [-274.0, -1753.0, -960.0], [4584.0, -790.0, -2624.0], [227.0, -2404.0, -858.0], [79.0, 188.0, 31.0], [-2671.0, 5397.0, 2739.0], [6970.0, -6217.0, -5285.0], [-1568.0, 855.0, 1562.0], [733.0, 246.0, -305.0], [731.0, -167.0, -578.0], [373.0, 984.0, -72.0], [193.0, -276.0, 140.0], [1737.0, 563.0, -295.0], [1102.0, -6.0, -406.0], [-1736.0, 1374.0, 1475.0], [-688.0, -721.0, 222.0], [-3182.0, 3451.0, 2700.0]],
 "work": [[173.0], [196.0], [68.0], [207.0], [159.0], [49.0], [14.0], [91.0], [96.0], [21.0], [64.0], [236.0], [24.0], [187.0], [-13.0], [4.0], [214.0], [480.0], [9.0], [-8.0], [17.0], [-3.0], [7.0], [41.0], [26.0], [80.0], [28.0], [89.0]]}

Sum of the work: 2555 meV. Energy above the relaxed shape: 2577 meV